Bond strengths of N=C(O)CC1CCC1, computed (gas phase, 298.15 K, machine-learned potential, ±0.5 kcal/mol):

bond: radicals formed; bond dissociation enthalpy (kcal/mol)
C-O: N=[C]CC1CCC1 + hydroxyl radical ([OH]); 107.4
O-H: N=C([O])CC1CCC1 + hydrogen atom ([H]); 100.7
C-H: N=C(O)CC1[CH]CC1 + hydrogen atom ([H]); 100.5
C-H: N=C(O)CC1C[CH]C1 + hydrogen atom ([H]); 100.1
C-H: N=C(O)C[C]1CCC1 + hydrogen atom ([H]); 98.6
N-H: [N]=C(O)CC1CCC1 + hydrogen atom ([H]); 98.5
C-C: N=[C]O + [CH2]C1CCC1; 94.5
C-H: N=C(O)[CH]C1CCC1 + hydrogen atom ([H]); 91.6
C-C: [CH2]C(=N)O + [CH]1CCC1; 84.0